Enthalpies of isomers (calculated, isolated molecules, 298.15 K)

**C8H14OS (±0.009 eV)**

isomer: ΔH relative to the lowest isomer listed (eV)
C=C[C@H](CO)C[C@@H](S)C=C: 0.000
C=C[C@H](CO)C[C@H](S)C=C: 0.005

**C9H10N2O (±0.02 eV)**

O=C1CC[C@H](c2ccncc2)N1: 0.000
C=C(C)c1ncccc1C(N)=O: 0.422
CN(C)c1ccc(C#N)c(O)c1: 0.849
N#CCCOCc1ccncc1: 1.326
C/N=C(/CCC#N)c1ccco1: 1.770

**C12H14F2S (±0.011 eV)**

C=C[C@@H](C[C@@H](C=C)C(F)F)c1cccs1: 0.000
C=C[C@H](C[C@@H](C=C)C(F)F)c1cccs1: 0.007